Electron affinities of radicals, calculated (gas phase, 298.15 K, ±0.5 kcal/mol)

| radical | anion | electron affinity (kcal/mol) |
| --- | --- | --- |
| [CH2]C(=O)NC1CC(N(C)C)CO1 | [CH2-]C(=O)NC1CC(N(C)C)CO1 | 40.4 |
| CC(=O)[N]C1CC(N(C)C)CO1 | CC(=O)[N-]C1CC(N(C)C)CO1 | 67.9 |
| CC(C)[CH]C(=O)Nc1cccc(N(C)C)c1 | CC(C)[CH-]C(=O)Nc1cccc(N(C)C)c1 | 41.0 |
| CC(C)CC(=O)[N]c1cccc(N(C)C)c1 | CC(C)CC(=O)[N-]c1cccc(N(C)C)c1 | 63.6 |
| [CH2]S(=O)(=O)c1coc(C(=O)OC)n1 | [CH2-]S(=O)(=O)c1coc(C(=O)OC)n1 | 61.5 |
| O=C1[CH]C(CO)CCN1C1CC1 | O=C1[CH-]C(CO)CCN1C1CC1 | 39.6 |
| [O]CC1CCN(C2CC2)C(=O)C1 | O=C1CC(C[O-])CCN1C1CC1 | 51.9 |
| [NH]C(=O)C1=CC1c1ccc(N)cc1 | [NH-]C(=O)C1=CC1c1ccc(N)cc1 | 73.5 |
| [NH]c1ccc(C2C=C2C(N)=O)cc1 | [NH-]c1ccc(C2C=C2C(N)=O)cc1 | 44.8 |
| [O]Cc1nnn[nH]1 | [O-]Cc1nnn[nH]1 | 70.8 |
| OCC1=NN=N[N]1 | OCc1nnn[n-]1 | 98.9 |